Enthalpies of homolysis of CC(C)(C)CNC(=O)CC(N)=O, calculated (isolated molecules, 298.15 K, machine-learned potential, ±0.02 eV):

bond  radicals formed                                     enthalpy of homolysis (eV)
C-C   methyl radical ([CH3]) + C[C](C)CNC(=O)CC(N)=O      3.847
C-C   tert-butyl radical (C[C](C)C) + [CH2]NC(=O)CC(N)=O  3.539
C-N   [CH2]C(C)(C)C + [NH]C(=O)CC(N)=O                    4.346
C-N   CC(C)(C)C[NH] + NC(=O)C[C]=O                        4.338
C-C   CC(C)(C)CN[C]=O + [CH2]C(N)=O                       3.773
C-C   [CH2]C(=O)NCC(C)(C)C + N[C]=O                       3.755
C-N   CC(C)(C)CNC(=O)C[C]=O + amino radical ([NH2])       4.404
C-H   [CH2]C(C)(C)CNC(=O)CC(N)=O + hydrogen atom ([H])    4.455
C-H   CC(C)(C)[CH]NC(=O)CC(N)=O + hydrogen atom ([H])     4.124
N-H   CC(C)(C)C[N]C(=O)CC(N)=O + hydrogen atom ([H])      4.724
C-H   CC(C)(C)CNC(=O)[CH]C(N)=O + hydrogen atom ([H])     4.038
N-H   CC(C)(C)CNC(=O)CC([NH])=O + hydrogen atom ([H])     4.962